Bond strengths of COP(=O)(OC)Oc1ccc(S(C)(=O)=O)cc1 (calculated, isolated molecules, 298.15 K, ±3 kJ/mol)

| bond | radicals formed | bond dissociation enthalpy (kJ/mol) |
| --- | --- | --- |
| C-S | COP(=O)(OC)Oc1ccc([S](=O)=O)cc1 + methyl radical ([CH3]) | 300.5 |
| C-S | COP(=O)(OC)Oc1cc[c]cc1 + C[S](=O)=O | 350.4 |
| C-O | methyl radical ([CH3]) + COP([O])(=O)Oc1ccc(S(C)(=O)=O)cc1 | 382.1 |
| O-P | CO[P](=O)OC + CS(=O)(=O)c1ccc([O])cc1 | 393.1 |
| C-H | [CH2]OP(=O)(OC)Oc1ccc(S(C)(=O)=O)cc1 + hydrogen atom ([H]) | 419.1 |
| C-H | [CH2]S(=O)(=O)c1ccc(OP(=O)(OC)OC)cc1 + hydrogen atom ([H]) | 436.1 |
| C-O | COP([O])(=O)OC + CS(=O)(=O)c1cc[c]cc1 | 442.2 |
| O-P | methoxy radical (C[O]) + CO[P](=O)Oc1ccc(S(C)(=O)=O)cc1 | 472.0 |
| C-H | COP(=O)(OC)Oc1c[c]c(S(C)(=O)=O)cc1 + hydrogen atom ([H]) | 478.7 |
| C-H | COP(=O)(OC)Oc1[c]cc(S(C)(=O)=O)cc1 + hydrogen atom ([H]) | 481.8 |